**Isomers, computed (gas phase, 298.15 K)**

C16H24N3O2PS (±0.3 kcal/mol):

{"isomer": "CP(C)[C@@H]1CSCC[C@@H]1CN(C(=O)O)c1ncnc2c1CCC2", "relative_enthalpy_kcal_per_mol": 1.3}
{"isomer": "CP(C)[C@@H]1CSCC[C@H]1CN(C(=O)O)c1ncnc2c1CCC2", "relative_enthalpy_kcal_per_mol": 0.0}

C9H11NO2S (±0.6 kcal/mol):

{"isomer": "COc1cccc(NC(=O)CS)c1", "relative_enthalpy_kcal_per_mol": 0.0}
{"isomer": "C=C(C)[C@@H](Nc1cccs1)C(=O)O", "relative_enthalpy_kcal_per_mol": 10.1}

C18H28N2O3 (±0.3 kcal/mol):

{"isomer": "C#CC[C@@H](C)[C@@H]1C[C@@H]([N+](=O)[O-])[C@H]2CCC[C@@](C)(NC)[C@H]2[C@@H]1C=O", "relative_enthalpy_kcal_per_mol": 6.5}
{"isomer": "C#CC[C@@H](C)[C@@H]1C[C@H]([N+](=O)[O-])[C@H]2CCC[C@@](C)(NC)[C@@H]2[C@@H]1C=O", "relative_enthalpy_kcal_per_mol": 0.0}
{"isomer": "C#CC[C@@H](C)[C@@H]1C[C@H]([N+](=O)[O-])[C@@H]2CCC[C@@](C)(NC)[C@H]2[C@@H]1C=O", "relative_enthalpy_kcal_per_mol": 1.6}
{"isomer": "C#CC[C@@H](C)[C@@H]1C[C@@H]([N+](=O)[O-])[C@@H]2CCC[C@](C)(NC)[C@H]2[C@@H]1C=O", "relative_enthalpy_kcal_per_mol": 1.6}

C12H11O4P (±0.7 kcal/mol):

{"isomer": "O=P(O)(O)Oc1ccc(-c2ccccc2)cc1", "relative_enthalpy_kcal_per_mol": 0.4}
{"isomer": "O=P(O)(O)Oc1cccc(-c2ccccc2)c1", "relative_enthalpy_kcal_per_mol": 0.0}

C7H8O3S (±0.2 kcal/mol):

{"isomer": "C=C/C=C(/SC)C(=O)C(=O)O", "relative_enthalpy_kcal_per_mol": 3.8}
{"isomer": "C=C/C=C(\\SC)C(=O)C(=O)O", "relative_enthalpy_kcal_per_mol": 0.0}

C8H7NO2 (±0.2 kcal/mol):

{"isomer": "C#CC(=O)/C(=C\\C=C)C(N)=O", "relative_enthalpy_kcal_per_mol": 2.5}
{"isomer": "C#CC(=O)/C(=C/C=C)C(N)=O", "relative_enthalpy_kcal_per_mol": 0.0}

C10H15NO2 (±0.2 kcal/mol):

{"isomer": "C=C[C@@H](N/C=C\\C1CCC1)C(=O)O", "relative_enthalpy_kcal_per_mol": 1.7}
{"isomer": "C=C[C@@H](N/C=C/C1CCC1)C(=O)O", "relative_enthalpy_kcal_per_mol": 0.0}

C7H17N3O2 (±0.2 kcal/mol):

{"isomer": "COCN(C)[C@@H]1COC[C@H]1NN", "relative_enthalpy_kcal_per_mol": 0.0}
{"isomer": "COCN(C)[C@@H]1COC[C@@H]1NN", "relative_enthalpy_kcal_per_mol": 1.4}